Calculated bonds broken and formed (isolated molecules, 298.15 K, bond dissociation enthalpies in kcal/mol, ±0.5 kcal/mol)

C=CCCCC(F)Cl + ammonia, N → NCC(F)Cl + 1-butene, C=CCC
Broken: C-C in C=CCCCC(F)Cl 90.6, N-H in ammonia, N 107.2
Formed: C-N in NCC(F)Cl 87.6, C-H in 1-butene, C=CCC 101.6
ΔH = 197.8 - 189.2 = 8.6 kcal/mol

COc1ccc(C)o1 + chloromethane, CCl → methane, C + COc1ccc(CCl)o1
Broken: H-C in COc1ccc(C)o1 85.6, C-Cl in chloromethane, CCl 83.6
Formed: H-C in methane, C 104.7, C-Cl in COc1ccc(CCl)o1 66.7
ΔH = 169.2 - 171.4 = -2.2 kcal/mol